Deprotonation enthalpy by substituent (computed, gas phase, 298.15 K, ±0.4 kcal/mol)

{"substituent": "nitro", "molecule": "O=C1CC([N+](=O)[O-])N1", "product": "O=C1C[C-]([N+](=O)[O-])N1", "deprotonation_enthalpy_kcal_per_mol": 350.9}
{"substituent": "formyl", "molecule": "O=CC1CC(=O)N1", "product": "O=C[C-]1CC(=O)N1", "deprotonation_enthalpy_kcal_per_mol": 356.7}
{"substituent": "acetyl", "molecule": "CC(=O)C1CC(=O)N1", "product": "CC(=O)[C-]1CC(=O)N1", "deprotonation_enthalpy_kcal_per_mol": 359.5}
{"substituent": "methylsulfonyl", "molecule": "CS(=O)(=O)C1CC(=O)N1", "product": "CS(=O)(=O)[C-]1CC(=O)N1", "deprotonation_enthalpy_kcal_per_mol": 359.9}
{"substituent": "carboxy", "molecule": "O=C1CC(C(=O)O)N1", "product": "O=C1C[C-](C(=O)O)N1", "deprotonation_enthalpy_kcal_per_mol": 363.4}
{"substituent": "cyano", "molecule": "N#CC1CC(=O)N1", "product": "N#C[C-]1CC(=O)N1", "deprotonation_enthalpy_kcal_per_mol": 364.3}
{"substituent": "methoxycarbonyl", "molecule": "COC(=O)C1CC(=O)N1", "product": "COC(=O)[C-]1CC(=O)N1", "deprotonation_enthalpy_kcal_per_mol": 366.5}
{"substituent": "carbamoyl", "molecule": "NC(=O)C1CC(=O)N1", "product": "NC(=O)[C-]1CC(=O)N1", "deprotonation_enthalpy_kcal_per_mol": 370.3}